Relaxed molecules, computed positions (Å). Atoms in no particular order

16
C6H9N
C 1.284 2.584 -1.425
H -1.519 1.519 -0.345
C -0.354 -0.217 0.096
H -2.358 -0.594 0.749
H -1.242 -1.883 1.155
C -0.719 0.936 -0.809
H 2.288 -1.556 1.410
C -1.489 -1.150 0.391
H -1.142 0.542 -1.738
H 0.773 -2.215 1.439
C 0.378 1.839 -1.147
C 0.881 -0.365 0.586
H -1.803 -1.689 -0.507
N 1.304 -1.361 1.474
H 2.077 3.243 -1.674
H 1.639 0.367 0.345

Bonds of each atom but hydrogen, with their lengths:
C1: C11 1.205, H15 1.061
C3: C6 1.511, C8 1.499, C12 1.337
C6: H2 1.093, C3 1.511, H9 1.094, C11 1.461
C8: C3 1.499, H4 1.092, H5 1.087, H13 1.093
C11: C1 1.205, C6 1.461
C12: C3 1.337, N14 1.400, H16 1.081
N14: H7 1.005, H10 1.006, C12 1.400

Double bond: C3=C12
Triple bond: C1#C11

SMILES: C#CC/C(C)=C/N

Atoms in the order of the SMILES: C1, C11, C6, C3, C8, C12, N14

---

25
C8H11O5P
H 1.930 -1.363 4.263
H 0.200 -1.092 3.927
C -1.375 -0.745 -0.829
C 0.008 -0.687 -0.815
C -1.320 -0.559 -3.233
H 1.302 3.556 0.900
C 1.172 -1.313 3.491
O -0.839 0.413 2.036
C 0.069 -0.507 -3.205
O -1.924 -0.490 -4.456
P 0.524 0.250 1.543
H 0.612 -0.415 -4.134
H 1.813 -0.526 -1.942
H 1.546 2.855 2.515
C 0.968 2.795 1.596
H -0.091 2.915 1.810
C -2.040 -0.678 -2.050
O 0.726 -0.797 0.377
C 0.735 -0.569 -1.990
H -1.920 -0.823 0.100
H -2.875 -0.526 -4.336
O 1.203 1.533 0.955
H 1.132 -2.255 2.949
O 1.566 -0.257 2.602
H -3.121 -0.718 -2.075

Bonds of each atom but hydrogen, with their lengths:
C3: C4 1.384, C17 1.392, H20 1.080
C4: C3 1.384, O18 1.396, C19 1.387
C5: C9 1.390, O10 1.366, C17 1.390
C7: H1 1.083, H2 1.088, H23 1.088, O24 1.436
O8: P11 1.459
C9: C5 1.390, H12 1.080, C19 1.387
O10: C5 1.366, H21 0.959
P11: O8 1.459, O18 1.580, O22 1.566, O24 1.570
C15: H6 1.084, H14 1.087, H16 1.087, O22 1.435
C17: C3 1.392, C5 1.390, H25 1.082
O18: C4 1.396, P11 1.580
C19: C4 1.387, C9 1.387, H13 1.080
O22: P11 1.566, C15 1.435
O24: C7 1.436, P11 1.570

Double bond: O8=P11
Aromatic bonds: C3:C4, C3:C17, C4:C19, C5:C9, C5:C17, C9:C19

SMILES: COP(=O)(OC)Oc1ccc(O)cc1

Atoms in the order of the SMILES: C7, O24, P11, O8, O22, C15, O18, C4, C19, C9, C5, O10, C17, C3

---

16
C5H9BrO
C 0.596 -1.196 -0.172
H 0.831 -2.163 1.745
H -0.314 -0.824 1.762
O 0.475 0.029 -2.187
H 0.339 0.888 -2.592
H -1.853 0.122 -0.911
H 1.546 -1.549 -0.573
C 0.337 0.175 -0.775
C -1.368 1.708 0.313
C -1.037 0.674 -0.453
H -2.387 2.011 0.495
C 0.632 -1.170 1.348
Br -0.121 2.799 1.218
H 1.415 -0.502 1.707
H 1.081 0.880 -0.395
H -0.175 -1.880 -0.532

Bonds of each atom but hydrogen, with their lengths:
C1: H7 1.090, C8 1.520, C12 1.521, H16 1.092
O4: H5 0.959, C8 1.426
C8: C1 1.520, O4 1.426, C10 1.497, H15 1.093
C9: C10 1.329, H11 1.079, Br13 1.888
C10: H6 1.086, C8 1.497, C9 1.329
C12: C1 1.521, H2 1.088, H3 1.089, H14 1.090
Br13: C9 1.888

Double bond: C9=C10

SMILES: CC[C@@H](O)/C=C\Br

Atoms in the order of the SMILES: C12, C1, C8, O4, C10, C9, Br13

---

24
C6H15NO2
H -0.839 2.211 0.239
H -2.303 2.275 1.206
H 2.349 -0.639 -2.313
C 2.843 -0.691 -1.346
C -0.300 -0.599 0.951
H 0.276 -1.055 1.759
H -1.931 0.080 2.124
C 0.689 -0.157 -0.141
H -2.908 1.697 -1.004
H 3.258 0.294 -1.128
H 1.073 0.839 0.120
H -2.970 0.269 -0.211
C 1.861 -1.114 -0.266
H 2.364 -1.166 0.702
H 1.467 -2.110 -0.478
H -1.067 -1.574 -0.518
H -0.811 0.353 -1.303
H 3.672 -1.394 -1.419
C -1.659 1.605 0.630
C -1.110 0.543 1.572
O 0.044 -0.116 -1.406
H -0.482 1.051 2.308
N -2.350 1.006 -0.520
O -1.165 -1.606 0.441

Bonds of each atom but hydrogen, with their lengths:
C4: H3 1.087, H10 1.091, C13 1.520, H18 1.089
C5: H6 1.092, C8 1.538, C20 1.532, O24 1.422
C8: C5 1.538, H11 1.099, C13 1.518, O21 1.421
C13: C4 1.520, C8 1.518, H14 1.092, H15 1.092
C19: H1 1.092, H2 1.093, C20 1.522, N23 1.469
C20: C5 1.532, H7 1.092, C19 1.522, H22 1.093
O21: C8 1.421, H17 0.981
N23: H9 1.011, H12 1.011, C19 1.469
O24: C5 1.422, H16 0.965

SMILES: CC[C@@H](O)[C@H](O)CCN

Atoms in the order of the SMILES: C4, C13, C8, O21, C5, O24, C20, C19, N23

---

26
C9H13NO3
H -3.525 0.741 -0.494
C 4.076 0.466 1.321
O 5.109 1.349 1.759
H -2.072 -1.946 -0.410
H -3.641 0.316 -2.935
H 3.719 1.193 3.364
C -2.998 -1.376 -0.403
C -1.417 0.701 -0.623
O 0.653 0.855 0.073
H 4.946 -0.169 3.242
C 4.379 0.602 2.740
C -3.812 -1.586 -1.700
H -1.218 1.700 -1.007
H -4.867 -1.369 -1.545
H -2.172 -0.680 -2.830
H 4.432 -0.420 0.809
H -3.500 -1.520 0.549
C -3.078 -0.372 -2.309
N -0.518 0.052 0.002
C 2.879 1.138 0.719
O 1.671 -0.917 1.074
C 1.695 0.206 0.667
H -3.714 -2.540 -2.211
C -2.741 0.074 -0.859
H 2.613 2.020 1.302
H 3.097 1.484 -0.293

Bonds of each atom but hydrogen, with their lengths:
C2: O3 1.428, C11 1.457, H16 1.083, C20 1.499
O3: C2 1.428, C11 1.433
C7: H4 1.087, C12 1.546, H17 1.086, C24 1.542
C8: H13 1.089, N19 1.273, C24 1.484
O9: N19 1.422, C22 1.364
C11: C2 1.457, O3 1.433, H6 1.084, H10 1.081
C12: C7 1.546, H14 1.088, C18 1.544, H23 1.087
C18: H5 1.087, C12 1.544, H15 1.090, C24 1.554
N19: C8 1.273, O9 1.422
C20: C2 1.499, C22 1.508, H25 1.090, H26 1.092
O21: C22 1.195
C22: O9 1.364, C20 1.508, O21 1.195
C24: H1 1.092, C7 1.542, C8 1.484, C18 1.554

Double bonds: C8=N19, O21=C22

SMILES: O=C(C[C@@H]1CO1)O/N=C/C1CCC1

Atoms in the order of the SMILES: O21, C22, C20, C2, C11, O3, O9, N19, C8, C24, C18, C12, C7

---

23
C9H9N3O2
H 3.109 4.431 0.993
H 0.253 2.353 -1.573
H 1.980 0.574 2.586
H -3.461 -4.017 -0.471
O 1.843 2.935 0.327
N -0.824 0.630 -1.761
C 0.531 0.973 0.002
C -0.869 -0.421 -0.948
C 1.469 1.714 0.807
H 3.547 2.762 3.111
C -0.042 -0.274 0.179
H -2.201 -1.354 -2.170
N -1.697 -1.479 -1.310
C 2.720 3.458 1.229
H 0.101 -0.972 0.981
O -1.278 -2.862 0.441
H -3.373 -3.226 -2.059
N 0.039 1.467 -1.155
C 2.092 1.460 1.989
C 2.908 2.602 2.260
C -1.855 -2.639 -0.606
C -2.790 -3.639 -1.239
H -2.200 -4.476 -1.609

Bonds of each atom but hydrogen, with their lengths:
O5: C9 1.364, C14 1.362
N6: C8 1.330, N18 1.346
C7: C9 1.441, C11 1.384, N18 1.351
C8: N6 1.330, C11 1.406, N13 1.391
C9: O5 1.364, C7 1.441, C19 1.360
C11: C7 1.384, C8 1.406, H15 1.073
N13: C8 1.391, H12 1.005, C21 1.366
C14: H1 1.074, O5 1.362, C20 1.353
O16: C21 1.216
N18: H2 1.003, N6 1.346, C7 1.351
C19: H3 1.074, C9 1.360, C20 1.429
C20: H10 1.076, C14 1.353, C19 1.429
C21: N13 1.366, O16 1.216, C22 1.508
C22: H4 1.088, H17 1.088, C21 1.508, H23 1.089

Double bond: O16=C21
Aromatic bonds: O5:C9, O5:C14, N6:C8, N6:N18, C7:C11, C7:N18, C8:C11, C9:C19, C14:C20, C19:C20

SMILES: CC(=O)Nc1cc(-c2ccco2)[nH]n1

Atoms in the order of the SMILES: C22, C21, O16, N13, C8, C11, C7, C9, C19, C20, C14, O5, N18, N6